## Enthalpies of isomers of C6H11BO4, computed (gas phase, 298.15 K, ±0.5 kcal/mol)

isomer: relative enthalpy (kcal/mol)
O=C[C@@H]1C[C@H](B(O)OCO)C1: 31.2
O=C[C@H]1CCC[C@@H](B(O)O)O1: 8.3
CCC(=O)CCC(=O)B(O)O: 0.0
COC(=O)[C@H]1CC[C@@H]1B(O)O: 10.0
C[C@H]1O[C@@H](B(O)O)[C@H]2CO[C@H]21: 25.2
CC(C)C(=O)CC(=O)B(O)O: 1.1